Deprotonation enthalpies (computed, gas phase, 298.15 K, ±0.5 kcal/mol)

CCC1C=CC(C#N)C=C1

| ion formed | atom | deprotonation enthalpy (kcal/mol) |
| --- | --- | --- |
| CCC1C=C[C-](C#N)C=C1 | C | 343.3 |

CCC1C=CC(C(=O)O)C=C1

| ion formed | atom | deprotonation enthalpy (kcal/mol) |
| --- | --- | --- |
| CCC1C=CC(C(=O)[O-])C=C1 | O | 340.1 |
| CCC1C=C[C-](C(=O)O)C=C1 | C | 342.7 |

COC(=O)C1C=CC(Oc2ccccc2)C=C1

| ion formed | atom | deprotonation enthalpy (kcal/mol) |
| --- | --- | --- |
| COC(=O)[C-]1C=CC(Oc2ccccc2)C=C1 | C | 330.6 |

COC1C=CC(C#N)C=C1

| ion formed | atom | deprotonation enthalpy (kcal/mol) |
| --- | --- | --- |
| COC1C=C[C-](C#N)C=C1 | C | 332.3 |